# Proton affinity by substituent, computed (gas phase, 298.15 K, from a machine-learned potential, ±0.5 kcal/mol)

substituent: molecule | product | proton affinity (kcal/mol)
chloromethyl: O=C(O)OCCCl | O=C([OH2+])OCCCl | 166.7
vinyl: C=CCOC(=O)O | C=CCOC(=O)[OH2+] | 170.3
allyl: C=CCCOC(=O)O | C=CCCOC(=O)[OH2+] | 171.4
trimethylsilyl: C[Si](C)(C)COC(=O)O | C[Si](C)(C)COC(=O)[OH2+] | 172.9
benzyl: O=C(O)OCCc1ccccc1 | O=C([OH2+])OCCc1ccccc1 | 177.3